# Isomers (calculated, gas phase, 298.15 K)

## C6H12O2S (±0.018 eV)

{"isomer": "CS[C@H](C)COC(C)=O", "relative_enthalpy_ev": 0.000}
{"isomer": "COC(=O)CC[C@H](C)S", "relative_enthalpy_ev": 0.007}
{"isomer": "CCOC(=S)CCCO", "relative_enthalpy_ev": 0.771}

## C13H16BrF2N3 (±0.013 eV)

{"isomer": "NC[C@H]1CN[C@@H](F)[C@@H]1C/C=N/c1cc(F)cc(Br)c1", "relative_enthalpy_ev": 0.000}
{"isomer": "NC[C@H]1CN[C@H](F)[C@@H]1C/C=N/c1cc(F)cc(Br)c1", "relative_enthalpy_ev": 0.057}
{"isomer": "NC[C@H]1CN[C@@H](F)[C@H]1C/C=N/c1cc(F)cc(Br)c1", "relative_enthalpy_ev": 0.127}
{"isomer": "NC[C@H]1CN[C@@H](F)[C@H]1C/C=N\\c1cc(F)cc(Br)c1", "relative_enthalpy_ev": 0.226}

## C18H24N2O2S (±0.014 eV)

{"isomer": "C#Cc1oc(CN)c(SC)c1NC(=O)[C@]12CCCC[C@H]1CCC2", "relative_enthalpy_ev": 0.000}
{"isomer": "C#Cc1oc(CN)c(SC)c1NC(=O)[C@]12CCCC[C@@H]1CCC2", "relative_enthalpy_ev": 0.083}

## C6H11N (±0.007 eV)

{"isomer": "C=C/C=C/CCN", "relative_enthalpy_ev": 0.000}
{"isomer": "C=C/C=C\\CCN", "relative_enthalpy_ev": 0.045}

## C11H13F3 (±0.01 eV)

{"isomer": "FC(F)(F)[C@@H]1C=C[C@H](C2CCC2)C=C1", "relative_enthalpy_ev": 0.000}
{"isomer": "FC(F)(F)[C@@H]1C=C[C@@H](C2CCC2)C=C1", "relative_enthalpy_ev": 0.007}

## C8H14O2S (±0.009 eV)

{"isomer": "C=C[C@H](OC)OC/C=C/SC", "relative_enthalpy_ev": 0.000}
{"isomer": "C=C[C@H](OC)OC/C=C\\SC", "relative_enthalpy_ev": 0.005}

## C11H18BrNSi (±0.03 eV)

{"isomer": "C[Si](C)(C)[C@H](Br)Cc1ccc(N)cc1", "relative_enthalpy_ev": 0.000}
{"isomer": "C[Si](C)(C)CC[C@H](Br)c1ccncc1", "relative_enthalpy_ev": 0.313}

## C13H15NO (±0.011 eV)

{"isomer": "Nc1ccc(/C=C/C(=O)CC2CC2)cc1", "relative_enthalpy_ev": 0.000}
{"isomer": "Nc1ccc(/C=C\\C(=O)CC2CC2)cc1", "relative_enthalpy_ev": 0.168}